# Computed electron affinities of radicals (isolated molecules, 298.15 K, ±0.02 eV)

| radical | anion | electron affinity (eV) |
| --- | --- | --- |
| ON=C(OC12CCOC1C[N]C2)c1ccccc1 | ON=C(OC12CCOC1C[N-]C2)c1ccccc1 | 1.176 |
| [NH]Cc1ccnc(CO)c1 | [NH-]Cc1ccnc(CO)c1 | 1.432 |
| O=C(OCc1ccccc1)[C](O)c1ccccc1 | O=C(OCc1ccccc1)[C-](O)c1ccccc1 | 1.727 |
| [CH2]C(=O)N1CCC(C)CC1=O | [CH2-]C(=O)N1CCC(C)CC1=O | 1.896 |
| [CH2]C(=O)Nc1c[nH]c(C(F)(F)F)n1 | [CH2-]C(=O)Nc1c[nH]c(C(F)(F)F)n1 | 1.959 |
| COC[C]1C(=O)OCC1C | COC[C-]1C(=O)OCC1C | 2.049 |
| CC(=O)N1CCC(C)[CH]C1=O | CC(=O)N1CCC(C)[CH-]C1=O | 2.070 |
| [O]N=C(OC12CCOC1CNC2)c1ccccc1 | [O-]N=C(OC12CCOC1CNC2)c1ccccc1 | 2.188 |
| NCc1ccnc(C[O])c1 | NCc1ccnc(C[O-])c1 | 2.234 |
| Cc1cc(OC(F)(F)F)c([NH])c(CP(C)C)c1F | Cc1cc(OC(F)(F)F)c([NH-])c(CP(C)C)c1F | 2.241 |
| [O]CCO | [O-]CCO | 2.322 |
| [O]C(C(=O)OCc1ccccc1)c1ccccc1 | O=C(OCc1ccccc1)C([O-])c1ccccc1 | 2.658 |
| CC(=O)[N]c1c[nH]c(C(F)(F)F)n1 | CC(=O)[N-]c1c[nH]c(C(F)(F)F)n1 | 2.845 |
| CC(=O)NC1=C[N]C(C(F)(F)F)=N1 | CC(=O)Nc1c[n-]c(C(F)(F)F)n1 | 3.226 |
| O=C([N]C[N+](=O)[O-])c1ccccc1 | O=C([N-]C[N+](=O)[O-])c1ccccc1 | 3.688 |